Distorted molecules, calculated forces (eV/Å, ±0.009) and positions (Å). Atoms in the order of the SMILES, hydrogens last

Cc1ccc(CC(=O)/C=C/C(F)(F)F)cc1

Energy above the relaxed shape: 1.022 eV

atom  Fx (eV/Å)  Fy (eV/Å)  Fz (eV/Å)  x (Å)   y (Å)   z (Å)
C1    -0.663     -0.563     1.711      -4.062  -0.743  0.720
C2    -1.563     -0.126     -1.514     -2.584  -0.895  0.624
C3    1.698      -0.316     1.105      -1.758  -0.667  1.646
C4    -1.124     0.412      -0.977     -0.388  -0.933  1.544
C5    -0.236     -0.343     0.093      0.150   -1.338  0.339
C6    2.417      3.125      2.100      1.605   -1.565  0.171
C7    -1.514     1.847      0.578      2.206   -0.522  -0.802
O8    0.980      -1.086     -1.520     2.657   -0.795  -1.866
C9    -1.545     -2.983     5.013      2.058   0.995   -0.496
C10   0.961      0.904      -2.464     2.572   1.963   -1.159
C11   0.963      0.454      -0.548     2.473   3.393   -0.771
F12   0.061      0.213      -0.256     1.804   4.065   -1.709
F13   -0.368     -0.238     -0.340     3.708   3.948   -0.661
F14   -0.525     -0.311     0.792      1.878   3.638   0.371
C15   1.959      0.422      1.493      -0.719  -1.549  -0.756
C16   -2.041     -1.056     -2.947     -2.034  -1.325  -0.563
H17   0.293      0.897      -0.217     -4.508  -1.731  1.023
H18   0.066      -0.564     -0.715     -4.324  -0.004  1.516
H19   -0.151     0.275      -0.450     -4.518  -0.470  -0.210
H20   -0.360     0.503      1.064      -2.154  -0.380  2.577
H21   1.199      0.019      1.054      0.179   -0.699  2.388
H22   0.154      -1.861     -0.773     1.922   -2.487  -0.183
H23   -1.486     -0.369     -1.609     2.223   -1.387  1.166
H24   0.179      -0.249     -1.274     1.645   1.217   0.534
H25   0.213      0.711      0.157      2.990   1.678   -2.128
H26   -0.179     -0.350     -0.781     -0.250  -1.820  -1.670
H27   0.611      0.634      1.224      -2.702  -1.595  -1.441

CN(/C=C\C1CCC1)Cc1ccco1

Energy above the relaxed shape: 0.536 eV

atom  Fx (eV/Å)  Fy (eV/Å)  Fz (eV/Å)  x (Å)   y (Å)   z (Å)
C1    -1.000     0.273      1.192      0.230   1.028   2.899
N2    -0.048     0.529      -1.382     0.220   0.926   1.483
C3    0.964      -0.724     -0.950     1.306   0.248   0.951
C4    -1.360     1.165      1.058      1.693   0.190   -0.354
C5    -0.519     -1.008     0.960      1.099   0.971   -1.488
C6    0.863      -1.699     -0.573     0.207   0.210   -2.512
C7    -0.531     2.043      0.969      0.838   1.068   -3.620
C8    0.858      2.286      -0.420     2.007   1.358   -2.642
C9    -0.912     0.182      1.104      -1.072  0.591   0.896
C10   -0.077     -1.157     -0.949     -1.529  -0.788  1.232
C11   -0.288     0.924      0.911      -1.399  -1.981  0.532
C12   -0.502     1.624      1.538      -1.974  -3.000  1.349
C13   0.017      -3.119     -1.130     -2.415  -2.312  2.489
O14   0.916      1.786      -0.843     -2.178  -1.028  2.432
H15   0.037      0.220      0.019      1.166   1.457   3.236
H16   -0.041     -0.099     0.070      0.119   0.057   3.394
H17   0.865      -0.437     -0.237     -0.631  1.663   3.233
H18   -0.126     0.166      -0.114     1.890   -0.339  1.668
H19   0.949      -0.698     -0.243     2.497   -0.449  -0.580
H20   0.196      0.277      -0.105     0.523   1.804   -1.087
H21   -0.599     1.277      0.285      0.581   -0.865  -2.623
H22   -0.057     -0.018     0.075      -0.873  0.213   -2.406
H23   0.581      -0.832     0.014      0.224   2.001   -3.760
H24   0.016      -0.667     -0.967     1.108   0.685   -4.566
H25   -0.158     0.386      0.222      2.812   0.623   -2.800
H26   -0.629     -2.318     -0.259     2.434   2.461   -2.593
H27   0.212      -0.034     -0.013     -1.816  1.291   1.302
H28   0.359      -0.142     -0.194     -1.102  0.737   -0.173
H29   0.107      0.021      -0.085     -0.959  -2.079  -0.441
H30   0.004      -0.292     -0.069     -2.077  -4.045  1.167
H31   -0.091     0.084      0.114      -2.896  -2.690  3.370

O=[N+]([O-])c1ccc(CCOO)cc1

Energy above the relaxed shape: 2.889 eV

atom  Fx (eV/Å)  Fy (eV/Å)  Fz (eV/Å)  x (Å)   y (Å)   z (Å)
O1    0.495      -0.923     -0.421     2.047   -0.888  -4.008
N2    -1.672     3.147      -0.949     2.184   -1.355  -2.874
O3    1.559      -2.049     0.174      2.927   -2.197  -2.508
C4    -1.258     -0.015     1.183      1.399   -0.640  -1.894
C5    1.035      0.306      -0.855     0.418   0.276   -2.214
C6    -0.884     0.861      -4.551     -0.208  0.982   -1.166
C7    0.362      -2.145     1.921      -0.054  0.658   0.111
C8    -0.174     2.910      6.990      -0.932  1.269   1.075
C9    6.076      -3.134     -9.164     -2.292  0.487   1.728
O10   -1.077     -0.245     2.532      -1.750  -0.789  2.004
O11   0.784      0.664      -1.452     -0.955  -0.659  3.267
C12   -1.364     0.604      1.624      0.860   -0.395  0.449
C13   3.095      -2.316     1.581      1.554   -0.975  -0.568
H14   -0.377     0.342      0.609      0.303   0.455   -3.288
H15   0.367      -0.616     0.661      -0.894  1.782   -1.515
H16   -2.225     -1.460     -2.605     -0.160  1.610   2.120
H17   -0.043     -0.093     -1.129     -1.252  2.302   0.935
H18   -2.528     2.278      3.671      -2.839  1.057   2.306
H19   0.427      0.565      2.393      -2.818  0.226   0.686
H20   -1.031     -0.603     0.354      -1.507  -1.019  3.944
H21   0.085      0.782      -1.857     0.921   -0.772  1.530
H22   -1.652     1.140      -0.711     2.386   -1.722  -0.276

C#CCCOC(=O)C[S@](C)=O

Energy above the relaxed shape: 5.675 eV

atom  Fx (eV/Å)  Fy (eV/Å)  Fz (eV/Å)  x (Å)   y (Å)   z (Å)
C1    1.927      1.417      1.880      0.883   2.432   4.228
C2    -2.897     -1.035     -2.946     0.279   1.811   3.415
C3    3.013      -2.808     5.061      -0.593  1.183   2.278
C4    -5.306     8.878      -9.716     0.410   0.234   1.620
O5    -1.026     -0.558     2.249      -0.547  -0.313  0.513
C6    -1.461     -0.620     -1.098     0.023   -1.049  -0.384
O7    0.830      -0.963     -0.873     1.211   -1.165  -0.449
C8    14.122     6.974      -4.770     -1.145  -1.706  -1.386
S9    1.094      2.928      0.440      -1.159  -0.494  -2.801
C10   -10.420    -2.581     -9.821     0.559   -0.769  -3.437
O11   -0.411     -3.502     -0.543     -1.081  1.005   -2.302
H12   -0.716     -0.567     -0.536     1.540   2.978   4.904
H13   -0.557     1.109      -1.308     -1.090  1.888   1.706
H14   -0.260     0.958      -0.200     -1.269  0.461   2.783
H15   1.097      -1.697     2.833      0.868   0.934   0.771
H16   3.385      -5.020     3.633      0.800   -0.461  2.127
H17   1.989      -5.822     -2.069     -0.748  -2.538  -1.634
H18   -13.735    0.737      7.822      -1.871  -1.639  -0.939
H19   0.427      -0.095     0.209      0.553   -1.793  -3.806
H20   8.889      3.077      8.389      1.195   -0.536  -2.869
H21   0.015      -0.812     1.365      0.562   -0.104  -4.368

C#CCC(=O)/C=C\[C@H](O)c1ccc([N+](=O)[O-])cc1

Energy above the relaxed shape: 8.801 eV

atom  Fx (eV/Å)  Fy (eV/Å)  Fz (eV/Å)  x (Å)   y (Å)   z (Å)
C1    3.135      0.582      3.531      -4.024  -2.755  2.049
C2    0.071      0.156      -2.027     -3.124  -2.613  2.915
C3    -0.677     -3.590     -4.228     -1.735  -2.385  3.597
C4    -5.884     5.388      -0.559     -0.685  -1.675  2.738
O5    5.070      -1.742     0.002      0.431   -1.944  2.808
C6    -0.490     -2.458     0.425      -1.192  -0.290  2.040
C7    9.771      -16.557    6.982      -0.628  0.347   1.006
C8    -4.446     -4.349     -2.511     0.828   -0.082  0.526
O9    2.288      2.170      0.885      1.820   0.164   1.355
C10   4.349      1.733      3.421      0.961   0.548   -0.815
C11   -12.964    -2.814     -21.894    2.066   1.497   -0.795
C12   3.335      0.884      3.219      2.238   2.138   -2.174
C13   -2.909     -1.949     4.735      1.466   1.811   -3.292
N14   11.710     4.998      11.916     1.521   2.550   -4.482
O15   -0.094     0.668      -0.211     2.421   3.418   -4.480
O16   -10.773    -4.470     -14.516    0.928   2.266   -5.315
C17   3.340      -0.608     3.561      0.301   0.966   -3.105
C18   2.360      5.013      -5.927     0.142   0.216   -1.809
H19   -0.791     -0.159     -0.657     -5.006  -2.819  1.705
H20   -1.276     0.783      0.883      -1.171  -3.373  3.618
H21   0.013      1.059      2.273      -1.884  -1.947  4.510
H22   0.402      -0.027     0.052      -2.198  0.003   2.363
H23   -7.856     15.691     -5.975     -1.005  1.055   0.772
H24   -0.598     3.003      0.604      0.845   -1.328  0.295
H25   -0.192     -0.998     1.128      1.808   -0.453  2.056
H26   10.826     3.131      15.427     2.525   1.618   -0.115
H27   -2.682     -2.093     0.322      3.167   2.920   -2.318
H28   -1.678     -0.591     -1.444     -0.229  0.804   -3.971
H29   -3.360     -2.854     0.583      -0.656  -0.357  -1.729

CC#CC/C(=N\CC#N)OC

Energy above the relaxed shape: 0.349 eV

atom  Fx (eV/Å)  Fy (eV/Å)  Fz (eV/Å)  x (Å)   y (Å)   z (Å)
C1    1.499      0.513      -0.762     1.551   0.080   -3.150
C2    -0.342     0.894      0.810      1.182   0.612   -1.850
C3    0.208      -0.296     -0.489     0.866   1.102   -0.782
C4    -0.038     -1.451     -0.957     0.413   1.526   0.561
C5    -0.321     0.909      0.427      -0.613  0.519   1.072
N6    0.932      -0.716     0.288      -0.518  -0.723  1.283
C7    -0.373     2.437      -1.018     0.797   -1.391  1.054
C8    0.185      -0.402     -0.803     0.705   -2.119  -0.192
N9    -0.030     -0.007     0.084      0.662   -2.692  -1.196
O10   -0.186     -0.839     -0.161     -1.767  1.175   1.354
C11   1.669      2.230      2.573      -2.843  0.317   1.847
H12   -0.001     -0.192     0.587      0.987   0.503   -3.998
H13   -1.173     -0.099     0.418      2.643   0.278   -3.385
H14   -0.237     -0.573     -0.183     1.451   -0.987  -3.118
H15   -0.378     0.791      0.034      -0.051  2.480   0.515
H16   0.452      0.058      0.421      1.247   1.571   1.233
H17   0.151      -0.506     1.097      0.994   -2.097  1.813
H18   -0.843     -0.967     0.287      1.651   -0.649  0.946
H19   -0.118     -0.040     0.002      -3.667  0.998   2.006
H20   -0.438     0.285      -0.731     -2.499  -0.135  2.807
H21   -0.618     -2.028     -1.922     -3.048  -0.417  1.174

OC[C@H](O)/C=C/Br

Energy above the relaxed shape: 0.180 eV

atom  Fx (eV/Å)  Fy (eV/Å)  Fz (eV/Å)  x (Å)   y (Å)   z (Å)
O1    0.632      0.113      -2.142     0.167   -1.351  -1.403
C2    -1.382     0.637      1.655      -0.835  -0.413  -1.267
C3    0.708      -1.050     -0.516     -0.366  0.730   -0.326
O4    -0.125     -0.547     -0.130     0.860   1.269   -0.821
C5    -2.170     0.474      -0.626     -0.219  0.169   1.070
C6    1.010      -0.430     1.567      0.911   0.180   1.708
Br7   -0.014     0.179      -0.528     1.078   -0.479  3.500
H8    0.159      -0.748     1.578      0.315   -1.797  -0.602
H9    0.715      0.496      -0.567     -1.765  -0.874  -0.822
H10   0.051      -0.181     -0.345     -1.066  0.027   -2.226
H11   -0.120     0.405      0.103      -1.118  1.504   -0.349
H12   -0.547     0.536      0.342      1.365   0.522   -1.207
H13   0.513      -0.037     -0.234     -1.152  -0.157  1.554
H14   0.571      0.152      -0.156     1.807   0.586   1.307

[N-]=[N+]=Cc1ccc(C(N)=O)cc1

Energy above the relaxed shape: 0.288 eV

atom  Fx (eV/Å)  Fy (eV/Å)  Fz (eV/Å)  x (Å)   y (Å)   z (Å)
N1    -0.025     0.034      -0.001     -1.167  4.123   1.815
N2    0.047      -0.055     0.012      -0.494  3.223   1.991
C3    -0.049     0.069      -0.017     0.256   2.169   2.146
C4    -0.048     -0.224     -0.235     0.176   1.078   1.196
C5    0.004      -0.003     0.012      0.999   -0.041  1.379
C6    -0.210     0.217      -0.103     0.948   -1.106  0.496
C7    -1.191     0.807      -0.869     0.087   -1.079  -0.601
C8    0.129      -0.092     0.092      0.086   -2.258  -1.513
N9    -0.029     -0.004     -0.030     -0.463  -2.063  -2.750
O10   0.002      -0.052     -0.029     0.524   -3.340  -1.168
C11   4.515      -0.181     5.306      -0.796  0.032   -0.846
C12   -0.671     -0.718     -1.374     -0.701  1.095   0.105
H13   -0.003     -0.013     -0.013     0.909   2.180   3.001
H14   0.004      0.000      0.002      1.677   -0.072  2.221
H15   -0.031     -0.002     -0.044     1.572   -1.976  0.640
H16   0.013      -0.003     -0.014     -0.516  -1.138  -3.131
H17   0.002      -0.002     0.011      -0.342  -2.819  -3.401
H18   -2.484     0.107      -2.828     -1.449  0.056   -1.597
H19   0.027      0.116      0.124      -1.362  1.937   -0.048